Conformers (calculated, gas phase, atoms numbered as in the SMILES, hydrogens last, ±0.4 kJ/mol):

**CN(c1nnon1)c1c(Cl)nn(CNc2ccccn2)c1F**

| conformer | shape | ΔE (kJ/mol) |
| --- | --- | --- |
| 1 | C1-N2-C3-N4 -176°; C1-N2-C8-C9 -76°; N11-N12-C13-N14 -57°; N12-C13-N14-C15 -61°; C13-N14-C15-C16 162° | 0.0 |
| 2 | C1-N2-C3-N4 -174°; C1-N2-C8-C9 81°; N11-N12-C13-N14 -58°; N12-C13-N14-C15 -65°; C13-N14-C15-C16 164° | 1.1 |
| 3 | C1-N2-C3-N4 12°; C1-N2-C8-C9 -78°; N11-N12-C13-N14 -57°; N12-C13-N14-C15 -61°; C13-N14-C15-C16 164° | 3.3 |
| 4 | C1-N2-C3-N4 -16°; C1-N2-C8-C9 108°; N11-N12-C13-N14 -57°; N12-C13-N14-C15 -63°; C13-N14-C15-C16 163° | 6.5 |
| 5 | C1-N2-C3-N4 177°; C1-N2-C8-C9 -62°; N11-N12-C13-N14 -59°; N12-C13-N14-C15 -57°; C13-N14-C15-C16 -29° | 9.9 |

**N#Cc1ccc(CC(=O)OC(=O)CC(N)=O)cc1**

| conformer | shape | ΔE (kJ/mol) |
| --- | --- | --- |
| 1 | C5-C6-C7-C8 70°; C6-C7-C8-O9 9°; C7-C8-O10-C11 156°; C8-O10-C11-O12 153°; O10-C11-C13-C14 -53° | 0.0 |
| 2 | C5-C6-C7-C8 -78°; C6-C7-C8-O9 -15°; C7-C8-O10-C11 -152°; C8-O10-C11-O12 -164°; O10-C11-C13-C14 45° | 1.7 |
| 3 | C5-C6-C7-C8 83°; C6-C7-C8-O9 -86°; C7-C8-O10-C11 -163°; C8-O10-C11-O12 -155°; O10-C11-C13-C14 44° | 4.9 |
| 4 | C5-C6-C7-C8 70°; C6-C7-C8-O9 -160°; C7-C8-O10-C11 -163°; C8-O10-C11-O12 -161°; O10-C11-C13-C14 44° | 7.0 |

**Nc1ccc(CN(C=O)CC(F)F)cc1**

| conformer | shape | ΔE (kJ/mol) |
| --- | --- | --- |
| 1 | H16-N1-C2-C3 -157°; C4-C5-C6-N7 -120°; C5-C6-N7-C8 -119°; C6-N7-C8-O9 -178°; C6-N7-C10-C11 94° | 0.0 |
| 2 | H16-N1-C2-C3 -156°; C4-C5-C6-N7 -63°; C5-C6-N7-C8 102°; C6-N7-C8-O9 0°; C6-N7-C10-C11 86° | 3.4 |
| 3 | H16-N1-C2-C3 26°; C4-C5-C6-N7 -67°; C5-C6-N7-C8 106°; C6-N7-C8-O9 0°; C6-N7-C10-C11 87° | 3.5 |
| 4 | H16-N1-C2-C3 26°; C4-C5-C6-N7 107°; C5-C6-N7-C8 103°; C6-N7-C8-O9 6°; C6-N7-C10-C11 -82° | 5.4 |
| 5 | H16-N1-C2-C3 -27°; C4-C5-C6-N7 -73°; C5-C6-N7-C8 100°; C6-N7-C8-O9 6°; C6-N7-C10-C11 -84° | 5.4 |

**CC(=O)NCOC(=O)NCF**

| conformer | shape | ΔE (kJ/mol) |
| --- | --- | --- |
| 1 | C1-C2-N4-C5 174°; C2-N4-C5-O6 -91°; N4-C5-O6-C7 -68°; C5-O6-C7-O8 0°; O6-C7-N9-C10 -168° | 0.0 |
| 2 | C1-C2-N4-C5 174°; C2-N4-C5-O6 -90°; N4-C5-O6-C7 -68°; C5-O6-C7-O8 0°; O6-C7-N9-C10 170° | 0.5 |
| 3 | C1-C2-N4-C5 -13°; C2-N4-C5-O6 -78°; N4-C5-O6-C7 -72°; C5-O6-C7-O8 0°; O6-C7-N9-C10 -168° | 10.9 |
| 4 | C1-C2-N4-C5 15°; C2-N4-C5-O6 73°; N4-C5-O6-C7 -179°; C5-O6-C7-O8 -3°; O6-C7-N9-C10 -18° | 20.5 |
| 5 | C1-C2-N4-C5 -14°; C2-N4-C5-O6 -77°; N4-C5-O6-C7 177°; C5-O6-C7-O8 -1°; O6-C7-N9-C10 -16° | 21.8 |